Conformers, calculated (isolated molecules, atoms numbered as in the SMILES, hydrogens last, machine-learned potential, ±0.4 kJ/mol):

**COC(=O)c1cc(CCl)on1**

conformer,shape,ΔE (kJ/mol)
1,C1-O2-C3-O4 0°; O2-C3-C5-C6 178°; C6-C7-C8-Cl9 -58°,0.0
2,C1-O2-C3-O4 0°; O2-C3-C5-C6 -1°; C6-C7-C8-Cl9 -3°,1.9
3,C1-O2-C3-O4 -1°; O2-C3-C5-C6 -2°; C6-C7-C8-Cl9 -2°,6.4
4,C1-O2-C3-O4 175°; O2-C3-C5-C6 167°; C6-C7-C8-Cl9 -105°,26.8

**c1nnc(OC[C@]23CCCC[C@@H]2CCO3)[nH]1**

conformer,shape,ΔE (kJ/mol)
1,N3-C4-O5-C6 -19°; C4-O5-C6-C7 -97°; O5-C6-C7-C8 -67°; C6 on C7 axial; O15 on C7 equatorial; C13 on C12 equatorial,0.0
2,N3-C4-O5-C6 -2°; C4-O5-C6-C7 179°; O5-C6-C7-C8 -56°; C6 on C7 axial; O15 on C7 equatorial; C13 on C12 equatorial,3.9
3,N3-C4-O5-C6 -139°; C4-O5-C6-C7 -91°; O5-C6-C7-C8 -40°; C6 on C7 axial; O15 on C7 equatorial; C13 on C12 equatorial; hydrogen bond N16-H···O15 1.87 Å,7.4
4,N3-C4-O5-C6 4°; C4-O5-C6-C7 -179°; O5-C6-C7-C8 -180°; C6 on C7 axial; O15 on C7 equatorial; C13 on C12 equatorial,7.8
5,N3-C4-O5-C6 5°; C4-O5-C6-C7 -168°; O5-C6-C7-C8 -179°; C6 on C7 axial; O15 on C7 equatorial; C13 on C12 equatorial,8.1

**O=C(/C=C/[C@H](O)B(O)O)CCO**

conformer,shape,ΔE (kJ/mol)
1,O1-C2-C3-C4 1°; C3-C4-C5-O6 -136°; C4-C5-O6-H16 55°; C4-C5-B7-O8 -63°; C5-B7-O8-H17 -180°; hydrogen bond O9-H···O6 2.11 Å,0.0
2,O1-C2-C3-C4 -175°; C3-C4-C5-O6 -142°; C4-C5-O6-H16 67°; C4-C5-B7-O8 -25°; C5-B7-O8-H17 5°; hydrogen bond O8-H···O12 2.13 Å,13.6
3,O1-C2-C3-C4 -1°; C3-C4-C5-O6 -136°; C4-C5-O6-H16 57°; C4-C5-B7-O8 -83°; C5-B7-O8-H17 176°,33.3
4,O1-C2-C3-C4 -2°; C3-C4-C5-O6 -138°; C4-C5-O6-H16 56°; C4-C5-B7-O8 -82°; C5-B7-O8-H17 176°,34.7

**O=C(/C=C\[C@H](O)B(O)O)CCO**

conformer,shape,ΔE (kJ/mol)
1,O1-C2-C3-C4 -26°; C3-C4-C5-O6 -152°; C4-C5-O6-H16 66°; C4-C5-B7-O8 -68°; C5-B7-O8-H17 -3°; hydrogen bond O8-H···O1 1.87 Å; hydrogen bond O9-H···O6 2.13 Å,0.0
2,O1-C2-C3-C4 22°; C3-C4-C5-O6 -157°; C4-C5-O6-H16 76°; C4-C5-B7-O8 -47°; C5-B7-O8-H17 3°; hydrogen bond O8-H···O12 2.00 Å; hydrogen bond O9-H···O6 2.08 Å,6.5
3,O1-C2-C3-C4 -11°; C3-C4-C5-O6 -176°; C4-C5-O6-H16 83°; C4-C5-B7-O8 -163°; C5-B7-O8-H17 -177°,29.5
4,O1-C2-C3-C4 2°; C3-C4-C5-O6 174°; C4-C5-O6-H16 85°; C4-C5-B7-O8 -157°; C5-B7-O8-H17 -177°,43.0

**FC(F)(F)O[C@@H]1CC[C@H]([C@H]2CO2)CC1**

conformer,shape,ΔE (kJ/mol)
1,F1-C2-O5-C6 79°; C2-O5-C6-C7 -67°; C8-C9-C10-C11 94°; O5 on C6 axial; C10 on C9 equatorial,0.0
2,F1-C2-O5-C6 42°; C2-O5-C6-C7 -172°; C8-C9-C10-C11 94°; O5 on C6 axial; C10 on C9 equatorial,0.1
3,F1-C2-O5-C6 -58°; C2-O5-C6-C7 -131°; C8-C9-C10-C11 -26°; O5 on C6 axial; C10 on C9 equatorial,0.7
4,F1-C2-O5-C6 -78°; C2-O5-C6-C7 -172°; C8-C9-C10-C11 -141°; O5 on C6 axial; C10 on C9 equatorial,4.7
5,F1-C2-O5-C6 -63°; C2-O5-C6-C7 -100°; C8-C9-C10-C11 93°,20.9

**CO[C@](O)(CF)Cc1ccc(C(F)(F)F)cc1**

conformer,shape,ΔE (kJ/mol)
1,C1-O2-C3-O4 62°; O2-C3-O4-H21 66°; O2-C3-C5-F6 -55°; O2-C3-C7-C8 -66°; C3-C7-C8-C9 -94°,0.0
2,C1-O2-C3-O4 -58°; O2-C3-O4-H21 -70°; O2-C3-C5-F6 70°; O2-C3-C7-C8 169°; C3-C7-C8-C9 -108°,3.6
3,C1-O2-C3-O4 65°; O2-C3-O4-H21 55°; O2-C3-C5-F6 -59°; O2-C3-C7-C8 178°; C3-C7-C8-C9 -94°,5.0
4,C1-O2-C3-O4 65°; O2-C3-O4-H21 56°; O2-C3-C5-F6 -59°; O2-C3-C7-C8 -179°; C3-C7-C8-C9 -91°,5.1
5,C1-O2-C3-O4 61°; O2-C3-O4-H21 69°; O2-C3-C5-F6 -168°; O2-C3-C7-C8 64°; C3-C7-C8-C9 -80°,6.3